Computed conformers (gas phase, atoms numbered as in the SMILES, hydrogens last, ±0.1 kcal/mol)

**CN(C)CNC(=O)c1cccc(N(C)C)c1**

conformer: shape | energy above the lowest (kcal/mol)
1: C1-N2-C4-N5 -63°; N2-C4-N5-C6 -99°; C4-N5-C6-O7 -1°; N5-C6-C8-C9 -25°; C11-C12-N13-C14 -19° | 0.00
2: C1-N2-C4-N5 168°; N2-C4-N5-C6 110°; C4-N5-C6-O7 8°; N5-C6-C8-C9 27°; C11-C12-N13-C14 164° | 0.69
3: C1-N2-C4-N5 69°; N2-C4-N5-C6 -104°; C4-N5-C6-O7 -7°; N5-C6-C8-C9 -16°; C11-C12-N13-C14 -163° | 0.81
4: C1-N2-C4-N5 63°; N2-C4-N5-C6 95°; C4-N5-C6-O7 3°; N5-C6-C8-C9 151°; C11-C12-N13-C14 -163° | 0.99
5: C1-N2-C4-N5 167°; N2-C4-N5-C6 108°; C4-N5-C6-O7 8°; N5-C6-C8-C9 -149°; C11-C12-N13-C14 18° | 1.49

**COCCC(=C=O)COC**

1: C1-O2-C3-C4 178°; O2-C3-C4-C5 -63°; C3-C4-C5-C6 95°; C4-C5-C8-O9 65°; C5-C8-O9-C10 67° | 0.00
2: C1-O2-C3-C4 -178°; O2-C3-C4-C5 66°; C3-C4-C5-C6 -104°; C4-C5-C8-O9 62°; C5-C8-O9-C10 69° | 0.96
3: C1-O2-C3-C4 179°; O2-C3-C4-C5 -61°; C3-C4-C5-C6 -96°; C4-C5-C8-O9 68°; C5-C8-O9-C10 72° | 0.99
4: C1-O2-C3-C4 -179°; O2-C3-C4-C5 60°; C3-C4-C5-C6 -129°; C4-C5-C8-O9 56°; C5-C8-O9-C10 69° | 1.11

**C[Si](C)(C)/C=C/B(O)O**

1: C1-Si2-C5-C6 1°; C5-C6-B7-O8 -2°; C6-B7-O8-H21 0°; C6-B7-O9-H22 180° | 0.00
2: C1-Si2-C5-C6 0°; C5-C6-B7-O8 -7°; C6-B7-O8-H21 -1°; C6-B7-O9-H22 0° | 2.14
3: C1-Si2-C5-C6 -1°; C5-C6-B7-O8 0°; C6-B7-O8-H21 -180°; C6-B7-O9-H22 -180° | 2.74